**Conformers, computed (isolated molecules, atoms numbered as in the SMILES, hydrogens last, ±0.4 kJ/mol)**

CN(C)CN(C=O)CC(C)(C)C:

| conformer | shape | relative energy (kJ/mol) |
| --- | --- | --- |
| 1 | C1-N2-C4-N5 -169°; N2-C4-N5-C6 -102°; C4-N5-C6-O7 171°; C4-N5-C8-C9 98°; N5-C8-C9-C10 -178° | 0.00 |
| 2 | C1-N2-C4-N5 -168°; N2-C4-N5-C6 -106°; C4-N5-C6-O7 -6°; C4-N5-C8-C9 97°; N5-C8-C9-C10 64° | 3.14 |
| 3 | C1-N2-C4-N5 64°; N2-C4-N5-C6 84°; C4-N5-C6-O7 -172°; C4-N5-C8-C9 -95°; N5-C8-C9-C10 -61° | 5.58 |

N#CC/C(O)=C/C(=O)Cc1ccccc1:

| conformer | shape | relative energy (kJ/mol) |
| --- | --- | --- |
| 1 | C2-C3-C4-O5 -179°; C3-C4-O5-H18 -180°; C4-C6-C7-O8 0°; C6-C7-C9-C10 72°; C7-C9-C10-C11 74°; hydrogen bond O5-H···O8 1.65 Å | 0.00 |
| 2 | C2-C3-C4-O5 -178°; C3-C4-O5-H18 -179°; C4-C6-C7-O8 0°; C6-C7-C9-C10 62°; C7-C9-C10-C11 67°; hydrogen bond O5-H···O8 1.65 Å | 0.14 |
| 3 | C2-C3-C4-O5 180°; C3-C4-O5-H18 180°; C4-C6-C7-O8 0°; C6-C7-C9-C10 -173°; C7-C9-C10-C11 92°; hydrogen bond O5-H···O8 1.65 Å | 5.08 |
| 4 | C2-C3-C4-O5 178°; C3-C4-O5-H18 179°; C4-C6-C7-O8 0°; C6-C7-C9-C10 -154°; C7-C9-C10-C11 106°; hydrogen bond O5-H···O8 1.64 Å | 5.38 |

N#CC/C(O)=C\C(=O)Cc1ccccc1:

| conformer | shape | relative energy (kJ/mol) |
| --- | --- | --- |
| 1 | C2-C3-C4-O5 61°; C3-C4-O5-H18 -179°; C4-C6-C7-O8 -8°; C6-C7-C9-C10 61°; C7-C9-C10-C11 63° | 0.00 |
| 2 | C2-C3-C4-O5 61°; C3-C4-O5-H18 -179°; C4-C6-C7-O8 -6°; C6-C7-C9-C10 65°; C7-C9-C10-C11 -114° | 0.00 |
| 3 | C2-C3-C4-O5 -64°; C3-C4-O5-H18 177°; C4-C6-C7-O8 1°; C6-C7-C9-C10 62°; C7-C9-C10-C11 60° | 0.03 |